Computed forces (±0.9 kJ/mol/Å), one bond to hydrogen stretched or pressed. Atoms in the order of the SMILES, hydrogens last

molecule                     bond    relaxed length (Å)  length (Å)  force on H, away from its neighbour (kJ/mol/Å)  energy above the relaxed shape (kJ/mol)
C=C/C=C\[C@H]1C[C@@H]1P(C)C  C6–H17  1.080               1.404       -453.3                                          99.6